# Bonds broken and formed, calculated (isolated molecules, 298.15 K, bond dissociation enthalpies in kcal/mol, ±0.5 kcal/mol)

CC(C)C=CC#N + C → CC + CCC=CC#N
Broken: C-C in CC(C)C=CC#N 71.4, C-H in C 104.7
Formed: C-C in CC 90.0, C-H in CCC=CC#N 81.7
ΔH = 176.1 - 171.7 = 4.4 kcal/mol

O=CC1CCOCC1 + ClCl → Cl + O=CC1(Cl)CCOCC1
Broken: H-C in O=CC1CCOCC1 86.6, Cl-Cl in ClCl 57.8
Formed: H-Cl in Cl 103.0, C-Cl in O=CC1(Cl)CCOCC1 72.5
ΔH = 144.4 - 175.5 = -31.1 kcal/mol

CCC(N)C(=O)O + F → CCC(N)F + O=CO
Broken: C-C in CCC(N)C(=O)O 86.1, F-H in F 136.3
Formed: C-F in CCC(N)F 116.4, C-H in O=CO 98.4
ΔH = 222.4 - 214.8 = 7.6 kcal/mol

C1COC(C2CC2)=N1 + Cl → ClC1=NCCO1 + C1CC1
Broken: C-C in C1COC(C2CC2)=N1 118.5, Cl-H in Cl 103.0
Formed: C-Cl in ClC1=NCCO1 96.8, C-H in C1CC1 108.7
ΔH = 221.5 - 205.5 = 16.0 kcal/mol

C=CC(=O)C=CCO + ClCl → C=CC(=O)C=CC(O)Cl + Cl
Broken: C-H in C=CC(=O)C=CCO 75.3, Cl-Cl in ClCl 57.8
Formed: C-Cl in C=CC(=O)C=CC(O)Cl 62.4, H-Cl in Cl 103.0
ΔH = 133.1 - 165.4 = -32.3 kcal/mol